Enthalpies of homolysis (computed, gas phase, 298.15 K, from a machine-learned potential, ±2 kJ/mol)

CCC1CCC(C#N)C1:

bond: radicals formed | enthalpy of homolysis (kJ/mol)
C-C: [CH3] (methyl radical) + [CH2]C1CCC(C#N)C1 | 374.6
C-C: [CH2]C (ethyl radical) + N#CC1C[CH]CC1 | 357.3
C-C: CCC1C[CH]CC1 + [C]#N | 492.3
C-H: [CH2]CC1CCC(C#N)C1 + [H] (hydrogen atom) | 425.7
C-H: C[CH]C1CCC(C#N)C1 + [H] (hydrogen atom) | 413.4
C-H: CC[C]1CCC(C#N)C1 + [H] (hydrogen atom) | 397.9
C-H: CCC1[CH]CC(C#N)C1 + [H] (hydrogen atom) | 405.0
C-H: CCC1C[CH]C(C#N)C1 + [H] (hydrogen atom) | 407.1
C-H: CCC1CC[C](C#N)C1 + [H] (hydrogen atom) | 366.3
C-H: CCC1[CH]C(C#N)CC1 + [H] (hydrogen atom) | 409.0

NCc1ncns1:

C-N: [NH2] (amino radical) + [CH2]c1ncns1 | 309.4
C-C: [CH2]N + [c]1ncns1 | 409.5
N-H: [NH]Cc1ncns1 + [H] (hydrogen atom) | 415.7
C-H: N[CH]c1ncns1 + [H] (hydrogen atom) | 317.3
C-H: NCc1n[c]ns1 + [H] (hydrogen atom) | 474.2

CNc1cccc(S)c1:

C-N: [CH3] (methyl radical) + [NH]c1cccc(S)c1 | 303.8
C-N: C[NH] + Sc1c[c]ccc1 | 421.9
C-S: CNc1c[c]ccc1 + [SH] (sulfanyl radical) | 367.1
C-H: [CH2]Nc1cccc(S)c1 + [H] (hydrogen atom) | 383.1
N-H: C[N]c1cccc(S)c1 + [H] (hydrogen atom) | 372.3
C-H: CNc1[c]ccc(S)c1 + [H] (hydrogen atom) | 474.8
C-H: CNc1c[c]cc(S)c1 + [H] (hydrogen atom) | 469.9
C-H: CNc1cc[c]c(S)c1 + [H] (hydrogen atom) | 476.8
S-H: CNc1cccc([S])c1 + [H] (hydrogen atom) | 334.7
C-H: CNc1[c]c(S)ccc1 + [H] (hydrogen atom) | 472.6